Bond dissociation enthalpy by substituent, calculated (isolated molecules, 298.15 K, ±2 kJ/mol):

substituent,molecule,product,bond dissociation enthalpy (kJ/mol)
trimethylsilyl,C[Si](C)(C)C(N)(C#N)CC(F)(F)F,C[Si](C)(C)C([NH])(C#N)CC(F)(F)F + [H],408.9
dihydroxyboryl,N#CC(N)(CC(F)(F)F)B(O)O,N#CC([NH])(CC(F)(F)F)B(O)O + [H],425.9
H,N#CC(N)CC(F)(F)F,N#CC([NH])CC(F)(F)F + [H],430.3
propynyl,CC#CC(N)(C#N)CC(F)(F)F,CC#CC([NH])(C#N)CC(F)(F)F + [H],433.5
bromo,N#CC(N)(Br)CC(F)(F)F,N#CC([NH])(Br)CC(F)(F)F + [H],436.4
hydroxy,N#CC(N)(O)CC(F)(F)F,N#CC([NH])(O)CC(F)(F)F + [H],439.8
difluoromethyl,N#CC(N)(CC(F)(F)F)C(F)F,N#CC([NH])(CC(F)(F)F)C(F)F + [H],442.9

substituent,molecule,product,bond dissociation enthalpy (kJ/mol)
formyl,CC#CCC(=O)N(C)CC=O,CC#CCC(=O)[N]C + [CH2]C=O,345.2
H,CC#CCC(=O)N(C)C,CC#CCC(=O)[N]C + [CH3],370.8
cyclobutyl,CC#CCC(=O)N(C)CC1CCC1,CC#CCC(=O)[N]C + [CH2]C1CCC1,374.7
chloromethyl,CC#CCC(=O)N(C)CCCl,CC#CCC(=O)[N]C + [CH2]CCl,377.1
hydroxy,CC#CCC(=O)N(C)CO,CC#CCC(=O)[N]C + [CH2]O,384.8
hydroxymethyl,CC#CCC(=O)N(C)CCO,CC#CCC(=O)[N]C + [CH2]CO,385.5
phenoxy,CC#CCC(=O)N(C)COc1ccccc1,CC#CCC(=O)[N]C + [CH2]Oc1ccccc1,387.6
2-hydroxyethyl,CC#CCC(=O)N(C)CCCO,CC#CCC(=O)[N]C + [CH2]CCO,397.6
fluoro,CC#CCC(=O)N(C)CF,CC#CCC(=O)[N]C + [CH2]F,401.3

substituent,molecule,product,bond dissociation enthalpy (kJ/mol)
isopropenyl,C=C(C)CC(NC(C)=O)OC(C)=O,C=C(C)[CH]C(NC(C)=O)OC(C)=O + [H],365.7
formyl,CC(=O)NC(CC=O)OC(C)=O,CC(=O)NC([CH]C=O)OC(C)=O + [H],391.8
acetyl,CC(=O)CC(NC(C)=O)OC(C)=O,CC(=O)[CH]C(NC(C)=O)OC(C)=O + [H],397.5
trimethylsilyl,CC(=O)NC(C[Si](C)(C)C)OC(C)=O,CC(=O)NC([CH][Si](C)(C)C)OC(C)=O + [H],414.4
difluoromethyl,CC(=O)NC(CC(F)F)OC(C)=O,CC(=O)NC([CH]C(F)F)OC(C)=O + [H],431.1
H,CC(=O)NC(C)OC(C)=O,[CH2]C(NC(C)=O)OC(C)=O + [H],431.9